## Torsional energies, computed (gas phase, the rest relaxed at each angle, atoms numbered as in the SMILES, hydrogens last, from a machine-learned potential, ±0.1 kcal/mol)

### CC(=O)CC1C=CCC=C1

C1-C2-C4-C5 angle (degrees): relative energy (kcal/mol)
0: 4.0
15: 3.2
30: 2.2
45: 1.6
60: 1.5
75: 1.6
90: 1.7
105: 1.1
120: 0.8
135: 0.6
150: 0.2
165: 0.0
180: 0.2
195: 0.0
210: 0.2
225: 0.6
240: 0.8
255: 1.1
270: 1.7
285: 1.6
300: 1.5
315: 1.6
330: 2.2
345: 3.2

### N#CCc1ccncn1

C2-C3-C4-C5 angle (degrees): relative energy (kcal/mol)
0: 0.0
15: 0.1
30: 0.5
45: 0.9
60: 1.4
75: 1.7
90: 1.9
105: 2.0
120: 2.1
135: 2.3
150: 2.6
165: 2.8
180: 2.9
195: 2.8
210: 2.6
225: 2.3
240: 2.1
255: 2.0
270: 1.9
285: 1.7
300: 1.4
315: 0.9
330: 0.5
345: 0.1